# Bonds broken and formed (computed, isolated molecules, 298.15 K, bond dissociation enthalpies in kJ/mol, ±2 kJ/mol)

CC(C)CC=Cc1cccc(C(=O)O)c1 + Br (hydrogen bromide) -> O=C(O)c1cccc(Br)c1 + C=CCC(C)C
Broken: C-C in CC(C)CC=Cc1cccc(C(=O)O)c1 490.9, Br-H in Br (hydrogen bromide) 364.7
Formed: C-Br in O=C(O)c1cccc(Br)c1 342.1, C-H in C=CCC(C)C 464.9
ΔH = 855.6 - 807.0 = 48.6 kJ/mol

NC=CCBr + OO (hydrogen peroxide) -> O (water) + NC=C(O)CBr
Broken: H-C in NC=CCBr 467.9, O-O in OO (hydrogen peroxide) 209.5
Formed: H-O in O (water) 496.4, C-O in NC=C(O)CBr 461.7
ΔH = 677.4 - 958.1 = -280.7 kJ/mol

C=COC(C=CC#N)c1ccc(F)cc1 + F (hydrogen fluoride) -> Fc1ccc(F)cc1 + C=COCC=CC#N
Broken: C-C in C=COC(C=CC#N)c1ccc(F)cc1 348.5, F-H in F (hydrogen fluoride) 570.3
Formed: C-F in Fc1ccc(F)cc1 528.4, C-H in C=COCC=CC#N 332.1
ΔH = 918.8 - 860.5 = 58.3 kJ/mol

C#CC(C)CCCO + ClCl (chlorine) -> Cl (hydrogen chloride) + C#CC(CCl)CCCO
Broken: H-C in C#CC(C)CCCO 429.9, Cl-Cl in ClCl (chlorine) 242.0
Formed: H-Cl in Cl (hydrogen chloride) 431.1, C-Cl in C#CC(CCl)CCCO 357.6
ΔH = 671.9 - 788.7 = -116.8 kJ/mol

CC(CCc1ccccc1)c1ccccc1 + CCl (chloromethane) -> CCC(C)c1ccccc1 + ClCc1ccccc1 (chloromethylbenzene)
Broken: C-C in CC(CCc1ccccc1)c1ccccc1 329.8, C-Cl in CCl (chloromethane) 349.7
Formed: C-C in CCC(C)c1ccccc1 376.4, C-Cl in ClCc1ccccc1 (chloromethylbenzene) 299.6
ΔH = 679.5 - 676.0 = 3.5 kJ/mol

CC(F)CBr + C (methane) -> CC(C)(F)CBr + [H][H] (hydrogen)
Broken: C-H in CC(F)CBr 394.7, C-H in C (methane) 438.0
Formed: C-C in CC(C)(F)CBr 365.8, H-H in [H][H] (hydrogen) 435.4
ΔH = 832.7 - 801.2 = 31.5 kJ/mol